Calculated acidities (isolated molecules, 298.15 K, machine-learned potential, ±0.02 eV)

**C#CC(C=C)OC=N**

{"ion_formed": "[C-]#CC(C=C)OC=N", "atom": "C", "deprotonation_enthalpy_ev": 15.910}

**C#CCC(C=C)OC=N**

{"ion_formed": "[C-]#CCC(C=C)OC=N", "atom": "C", "deprotonation_enthalpy_ev": 16.278}

**C=CC(C#N)OC=N**

{"ion_formed": "C=C[C-](C#N)OC=N", "atom": "C", "deprotonation_enthalpy_ev": 15.060}

**C=CC(CO)OC=N**

{"ion_formed": "C=CC(C[O-])OC=N", "atom": "O", "deprotonation_enthalpy_ev": 15.948}